Computed enthalpies of homolysis (isolated molecules, 298.15 K, some bonds left out, machine-learned potential, ±0.5 kcal/mol):

**C=Cc1cscc1OC**

bond  radicals formed                         enthalpy of homolysis (kcal/mol)
C-O   C=Cc1cscc1[O] + [CH3] (methyl radical)  60.0
C-H   [CH2]Oc1cscc1C=C + [H] (hydrogen atom)  98.3
C-O   C=Cc1[c]csc1 + C[O] (methoxy radical)   102.2
C-H   C=[C]c1cscc1OC + [H] (hydrogen atom)    104.3
C-H   [CH]=Cc1cscc1OC + [H] (hydrogen atom)   111.7
C-H   C=Cc1[c]scc1OC + [H] (hydrogen atom)    117.8
C-H   C=Cc1cs[c]c1OC + [H] (hydrogen atom)    118.2
C-C   [CH]=C (vinyl radical) + COc1[c]csc1    120.1

**Cc1cc(NOC(C)C)cnc1[N+](=O)[O-]**

bond  radicals formed                                             enthalpy of homolysis (kcal/mol)
N-O   Cc1cc([NH])cnc1[N+](=O)[O-] + CC(C)[O]                      46.4
C-O   Cc1cc(N[O])cnc1[N+](=O)[O-] + C[CH]C (isopropyl radical)    57.0
N-H   Cc1cc([N]OC(C)C)cnc1[N+](=O)[O-] + [H] (hydrogen atom)      74.8
C-N   Cc1c[c]cnc1[N+](=O)[O-] + CC(C)O[NH]                        85.6
C-C   C[CH]ONc1cnc([N+](=O)[O-])c(C)c1 + [CH3] (methyl radical)   89.0
C-H   [CH2]c1cc(NOC(C)C)cnc1[N+](=O)[O-] + [H] (hydrogen atom)    91.5
C-H   C[C](C)ONc1cnc([N+](=O)[O-])c(C)c1 + [H] (hydrogen atom)    96.9
C-H   [CH2]C(C)ONc1cnc([N+](=O)[O-])c(C)c1 + [H] (hydrogen atom)  102.9
C-C   [CH3] (methyl radical) + CC(C)ONc1c[c]c([N+](=O)[O-])nc1    104.6
C-H   Cc1cc(NOC(C)C)[c]nc1[N+](=O)[O-] + [H] (hydrogen atom)      108.0
C-H   Cc1[c]c(NOC(C)C)cnc1[N+](=O)[O-] + [H] (hydrogen atom)      114.5

**CNC1NC(N)(C(F)F)CC1C**

bond  radicals formed                                  enthalpy of homolysis (kcal/mol)
C-N   C[NH] + CC1[CH]NC(N)(C(F)F)C1                    80.8
C-N   CNC1N[C](C(F)F)CC1C + [NH2] (amino radical)      83.2
C-N   [CH3] (methyl radical) + CC1CC(N)(C(F)F)NC1[NH]  83.2
C-C   CNC1[CH]CC(N)(C(F)F)N1 + [CH3] (methyl radical)  87.9
C-C   CNC1N[C](N)CC1C + F[CH]F                         89.0
C-H   CN[C]1NC(N)(C(F)F)CC1C + [H] (hydrogen atom)     92.0
C-H   [CH2]NC1NC(N)(C(F)F)CC1C + [H] (hydrogen atom)   94.0
N-H   C[N]C1NC(N)(C(F)F)CC1C + [H] (hydrogen atom)     96.1
C-H   CNC1NC(N)(C(F)F)C[C]1C + [H] (hydrogen atom)     96.5
N-H   CNC1[N]C(N)(C(F)F)CC1C + [H] (hydrogen atom)     97.3
C-H   CNC1NC(N)(C(F)F)[CH]C1C + [H] (hydrogen atom)    100.4
C-H   [CH2]C1CC(N)(C(F)F)NC1NC + [H] (hydrogen atom)   101.5
N-H   CNC1NC([NH])(C(F)F)CC1C + [H] (hydrogen atom)    103.0
C-H   CNC1NC(N)([C](F)F)CC1C + [H] (hydrogen atom)     103.6
C-F   CNC1NC(N)([CH]F)CC1C + [F] (fluorine atom)       122.7

**CSC1CCCC([N+](=O)[O-])N1**

bond  radicals formed                                     enthalpy of homolysis (kcal/mol)
C-N   CSC1CCC[CH]N1 + O=[N+][O-]                          59.1
C-S   C[S] + O=[N+]([O-])C1CCC[CH]N1                      68.3
C-S   [CH3] (methyl radical) + O=[N+]([O-])C1CCCC([S])N1  74.6
C-H   CS[C]1CCCC([N+](=O)[O-])N1 + [H] (hydrogen atom)    90.5
C-H   [CH2]SC1CCCC([N+](=O)[O-])N1 + [H] (hydrogen atom)  94.3
C-H   CSC1C[CH]CC([N+](=O)[O-])N1 + [H] (hydrogen atom)   99.7
C-H   CSC1[CH]CCC([N+](=O)[O-])N1 + [H] (hydrogen atom)   100.0
C-H   CSC1CC[CH]C([N+](=O)[O-])N1 + [H] (hydrogen atom)   100.3
N-H   CSC1CCCC([N+](=O)[O-])[N]1 + [H] (hydrogen atom)    101.2